Bond lengths and angles (computed, isolated molecules, atoms numbered as in the SMILES, hydrogens last):

CN[C@@]1(CO)C[C@H](OCc2nncs2)[C@@H](C(=O)OC)N1C(C)C

{"bond": "C1-N2", "length_angstrom": 1.454}
{"bond": "N2-C3", "length_angstrom": 1.456}
{"bond": "C3-C4", "length_angstrom": 1.539}
{"bond": "C4-O5", "length_angstrom": 1.408}
{"bond": "C3-C6", "length_angstrom": 1.539}
{"bond": "C6-C7", "length_angstrom": 1.518}
{"bond": "C7-O8", "length_angstrom": 1.423}
{"bond": "O8-C9", "length_angstrom": 1.416}
{"bond": "C9-C10", "length_angstrom": 1.492}
{"bond": "C10:N11", "length_angstrom": 1.298}
{"bond": "N11:N12", "length_angstrom": 1.370}
{"bond": "N12:C13", "length_angstrom": 1.299}
{"bond": "C13:S14", "length_angstrom": 1.717}
{"bond": "C7-C15", "length_angstrom": 1.553}
{"bond": "C15-C16", "length_angstrom": 1.519}
{"bond": "C16=O17", "length_angstrom": 1.206}
{"bond": "C16-O18", "length_angstrom": 1.338}
{"bond": "O18-C19", "length_angstrom": 1.432}
{"bond": "C15-N20", "length_angstrom": 1.439}
{"bond": "N20-C21", "length_angstrom": 1.464}
{"bond": "C21-C22", "length_angstrom": 1.526}
{"bond": "C21-C23", "length_angstrom": 1.528}
{"bond": "N20-C3", "length_angstrom": 1.457}
{"bond": "S14:C10", "length_angstrom": 1.723}
{"bond": "C1-H24", "length_angstrom": 1.096}
{"bond": "C1-H25", "length_angstrom": 1.088}
{"bond": "C1-H26", "length_angstrom": 1.088}
{"bond": "N2-H27", "length_angstrom": 1.011}
{"bond": "C4-H28", "length_angstrom": 1.098}
{"bond": "C4-H29", "length_angstrom": 1.089}
{"bond": "O5-H30", "length_angstrom": 0.964}
{"bond": "C6-H31", "length_angstrom": 1.090}
{"bond": "C6-H32", "length_angstrom": 1.087}
{"bond": "C7-H33", "length_angstrom": 1.093}
{"bond": "C9-H34", "length_angstrom": 1.092}
{"bond": "C9-H35", "length_angstrom": 1.095}
{"bond": "C13-H36", "length_angstrom": 1.078}
{"bond": "C15-H37", "length_angstrom": 1.094}
{"bond": "C19-H38", "length_angstrom": 1.087}
{"bond": "C19-H39", "length_angstrom": 1.084}
{"bond": "C19-H40", "length_angstrom": 1.087}
{"bond": "C21-H41", "length_angstrom": 1.091}
{"bond": "C22-H42", "length_angstrom": 1.088}
{"bond": "C22-H43", "length_angstrom": 1.090}
{"bond": "C22-H44", "length_angstrom": 1.092}
{"bond": "C23-H45", "length_angstrom": 1.092}
{"bond": "C23-H46", "length_angstrom": 1.088}
{"bond": "C23-H47", "length_angstrom": 1.090}

{"angle": "C1-N2-C3", "value_degrees": 116.9}
{"angle": "N2-C3-C4", "value_degrees": 104.8}
{"angle": "N2-C3-C6", "value_degrees": 115.7}
{"angle": "N2-C3-N20", "value_degrees": 108.4}
{"angle": "C4-C3-C6", "value_degrees": 111.8}
{"angle": "C4-C3-N20", "value_degrees": 115.2}
{"angle": "C6-C3-N20", "value_degrees": 101.3}
{"angle": "C3-C4-O5", "value_degrees": 114.9}
{"angle": "C3-C6-C7", "value_degrees": 106.5}
{"angle": "C6-C7-O8", "value_degrees": 108.6}
{"angle": "C6-C7-C15", "value_degrees": 104.4}
{"angle": "O8-C7-C15", "value_degrees": 112.1}
{"angle": "C7-O8-C9", "value_degrees": 113.1}
{"angle": "O8-C9-C10", "value_degrees": 107.9}

CN[C@@]1(CO)C[C@H](OCc2nncs2)[C@H](C(=O)OC)N1C(C)C

{"bond": "C1-N2", "length_angstrom": 1.458}
{"bond": "N2-C3", "length_angstrom": 1.466}
{"bond": "C3-C4", "length_angstrom": 1.533}
{"bond": "C4-O5", "length_angstrom": 1.404}
{"bond": "C3-C6", "length_angstrom": 1.536}
{"bond": "C6-C7", "length_angstrom": 1.514}
{"bond": "C7-O8", "length_angstrom": 1.414}
{"bond": "O8-C9", "length_angstrom": 1.417}
{"bond": "C9-C10", "length_angstrom": 1.498}
{"bond": "C10:N11", "length_angstrom": 1.303}
{"bond": "N11:N12", "length_angstrom": 1.369}
{"bond": "N12:C13", "length_angstrom": 1.300}
{"bond": "C13:S14", "length_angstrom": 1.715}
{"bond": "C7-C15", "length_angstrom": 1.547}
{"bond": "C15-C16", "length_angstrom": 1.525}
{"bond": "C16=O17", "length_angstrom": 1.205}
{"bond": "C16-O18", "length_angstrom": 1.339}
{"bond": "O18-C19", "length_angstrom": 1.434}
{"bond": "C15-N20", "length_angstrom": 1.434}
{"bond": "N20-C21", "length_angstrom": 1.457}
{"bond": "C21-C22", "length_angstrom": 1.528}
{"bond": "C21-C23", "length_angstrom": 1.524}
{"bond": "N20-C3", "length_angstrom": 1.458}
{"bond": "S14:C10", "length_angstrom": 1.724}
{"bond": "C1-H24", "length_angstrom": 1.088}
{"bond": "C1-H25", "length_angstrom": 1.088}
{"bond": "C1-H26", "length_angstrom": 1.097}
{"bond": "N2-H27", "length_angstrom": 1.012}
{"bond": "C4-H28", "length_angstrom": 1.096}
{"bond": "C4-H29", "length_angstrom": 1.090}
{"bond": "O5-H30", "length_angstrom": 0.968}
{"bond": "C6-H31", "length_angstrom": 1.088}
{"bond": "C6-H32", "length_angstrom": 1.090}
{"bond": "C7-H33", "length_angstrom": 1.094}
{"bond": "C9-H34", "length_angstrom": 1.088}
{"bond": "C9-H35", "length_angstrom": 1.091}
{"bond": "C13-H36", "length_angstrom": 1.078}
{"bond": "C15-H37", "length_angstrom": 1.092}
{"bond": "C19-H38", "length_angstrom": 1.087}
{"bond": "C19-H39", "length_angstrom": 1.084}
{"bond": "C19-H40", "length_angstrom": 1.087}
{"bond": "C21-H41", "length_angstrom": 1.090}
{"bond": "C22-H42", "length_angstrom": 1.087}
{"bond": "C22-H43", "length_angstrom": 1.091}
{"bond": "C22-H44", "length_angstrom": 1.090}
{"bond": "C23-H45", "length_angstrom": 1.088}
{"bond": "C23-H46", "length_angstrom": 1.090}
{"bond": "C23-H47", "length_angstrom": 1.093}

{"angle": "C1-N2-C3", "value_degrees": 116.3}
{"angle": "N2-C3-C4", "value_degrees": 108.8}
{"angle": "N2-C3-C6", "value_degrees": 114.6}
{"angle": "N2-C3-N20", "value_degrees": 110.1}
{"angle": "C4-C3-C6", "value_degrees": 111.5}
{"angle": "C4-C3-N20", "value_degrees": 109.5}
{"angle": "C6-C3-N20", "value_degrees": 102.1}
{"angle": "C3-C4-O5", "value_degrees": 112.2}
{"angle": "C3-C6-C7", "value_degrees": 103.7}
{"angle": "C6-C7-O8", "value_degrees": 110.5}
{"angle": "C6-C7-C15", "value_degrees": 103.0}
{"angle": "O8-C7-C15", "value_degrees": 114.7}
{"angle": "C7-O8-C9", "value_degrees": 113.1}
{"angle": "O8-C9-C10", "value_degrees": 111.5}

CNC1(COC(=O)N[C@@H]2C[C@@]3(CN)SC[C@@H]3CN2)CC1

{"bond": "C1-N2", "length_angstrom": 1.455}
{"bond": "N2-C3", "length_angstrom": 1.437}
{"bond": "C3-C4", "length_angstrom": 1.502}
{"bond": "C4-O5", "length_angstrom": 1.441}
{"bond": "O5-C6", "length_angstrom": 1.348}
{"bond": "C6=O7", "length_angstrom": 1.212}
{"bond": "C6-N8", "length_angstrom": 1.359}
{"bond": "N8-C9", "length_angstrom": 1.441}
{"bond": "C9-C10", "length_angstrom": 1.545}
{"bond": "C10-C11", "length_angstrom": 1.519}
{"bond": "C11-C12", "length_angstrom": 1.527}
{"bond": "C12-N13", "length_angstrom": 1.459}
{"bond": "C11-S14", "length_angstrom": 1.861}
{"bond": "S14-C15", "length_angstrom": 1.850}
{"bond": "C15-C16", "length_angstrom": 1.529}
{"bond": "C16-C17", "length_angstrom": 1.514}
{"bond": "C17-N18", "length_angstrom": 1.484}
{"bond": "C3-C19", "length_angstrom": 1.501}
{"bond": "C19-C20", "length_angstrom": 1.507}
{"bond": "C20-C3", "length_angstrom": 1.500}
{"bond": "N18-C9", "length_angstrom": 1.475}
{"bond": "C16-C11", "length_angstrom": 1.527}
{"bond": "C1-H21", "length_angstrom": 1.096}
{"bond": "C1-H22", "length_angstrom": 1.088}
{"bond": "C1-H23", "length_angstrom": 1.089}
{"bond": "N2-H24", "length_angstrom": 1.012}
{"bond": "C4-H25", "length_angstrom": 1.088}
{"bond": "C4-H26", "length_angstrom": 1.087}
{"bond": "N8-H27", "length_angstrom": 1.006}
{"bond": "C9-H28", "length_angstrom": 1.094}
{"bond": "C10-H29", "length_angstrom": 1.089}
{"bond": "C10-H30", "length_angstrom": 1.091}
{"bond": "C12-H31", "length_angstrom": 1.090}
{"bond": "C12-H32", "length_angstrom": 1.096}
{"bond": "N13-H33", "length_angstrom": 1.013}
{"bond": "N13-H34", "length_angstrom": 1.010}
{"bond": "C15-H35", "length_angstrom": 1.088}
{"bond": "C15-H36", "length_angstrom": 1.086}
{"bond": "C16-H37", "length_angstrom": 1.092}
{"bond": "C17-H38", "length_angstrom": 1.094}
{"bond": "C17-H39", "length_angstrom": 1.092}
{"bond": "N18-H40", "length_angstrom": 1.012}
{"bond": "C19-H41", "length_angstrom": 1.080}
{"bond": "C19-H42", "length_angstrom": 1.079}
{"bond": "C20-H43", "length_angstrom": 1.079}
{"bond": "C20-H44", "length_angstrom": 1.079}

{"angle": "C1-N2-C3", "value_degrees": 114.3}
{"angle": "N2-C3-C4", "value_degrees": 118.3}
{"angle": "N2-C3-C19", "value_degrees": 115.7}
{"angle": "N2-C3-C20", "value_degrees": 115.6}
{"angle": "C4-C3-C19", "value_degrees": 116.6}
{"angle": "C4-C3-C20", "value_degrees": 117.5}
{"angle": "C19-C3-C20", "value_degrees": 60.3}
{"angle": "C3-C4-O5", "value_degrees": 110.5}
{"angle": "C4-O5-C6", "value_degrees": 115.8}
{"angle": "O5-C6-O7", "value_degrees": 125.1}
{"angle": "O5-C6-N8", "value_degrees": 110.4}
{"angle": "O7-C6-N8", "value_degrees": 124.5}
{"angle": "C6-N8-C9", "value_degrees": 119.7}
{"angle": "N8-C9-C10", "value_degrees": 109.1}

CNC1(CO[C@@H]2C[C@@H]2NCc2ccc3ccccc3c2)CSC1

{"bond": "C1-N2", "length_angstrom": 1.457}
{"bond": "N2-C3", "length_angstrom": 1.453}
{"bond": "C3-C4", "length_angstrom": 1.522}
{"bond": "C4-O5", "length_angstrom": 1.422}
{"bond": "O5-C6", "length_angstrom": 1.394}
{"bond": "C6-C7", "length_angstrom": 1.495}
{"bond": "C7-C8", "length_angstrom": 1.503}
{"bond": "C8-N9", "length_angstrom": 1.435}
{"bond": "N9-C10", "length_angstrom": 1.465}
{"bond": "C10-C11", "length_angstrom": 1.507}
{"bond": "C11:C12", "length_angstrom": 1.418}
{"bond": "C12:C13", "length_angstrom": 1.370}
{"bond": "C13:C14", "length_angstrom": 1.417}
{"bond": "C14:C15", "length_angstrom": 1.417}
{"bond": "C15:C16", "length_angstrom": 1.371}
{"bond": "C16:C17", "length_angstrom": 1.414}
{"bond": "C17:C18", "length_angstrom": 1.371}
{"bond": "C18:C19", "length_angstrom": 1.418}
{"bond": "C19:C20", "length_angstrom": 1.417}
{"bond": "C3-C21", "length_angstrom": 1.544}
{"bond": "C21-S22", "length_angstrom": 1.830}
{"bond": "S22-C23", "length_angstrom": 1.832}
{"bond": "C23-C3", "length_angstrom": 1.542}
{"bond": "C8-C6", "length_angstrom": 1.516}
{"bond": "C20:C11", "length_angstrom": 1.374}
{"bond": "C19:C14", "length_angstrom": 1.419}
{"bond": "C1-H24", "length_angstrom": 1.088}
{"bond": "C1-H25", "length_angstrom": 1.096}
{"bond": "C1-H26", "length_angstrom": 1.090}
{"bond": "N2-H27", "length_angstrom": 1.014}
{"bond": "C4-H28", "length_angstrom": 1.091}
{"bond": "C4-H29", "length_angstrom": 1.095}
{"bond": "C6-H30", "length_angstrom": 1.086}
{"bond": "C7-H31", "length_angstrom": 1.079}
{"bond": "C7-H32", "length_angstrom": 1.081}
{"bond": "C8-H33", "length_angstrom": 1.083}
{"bond": "N9-H34", "length_angstrom": 1.014}
{"bond": "C10-H35", "length_angstrom": 1.091}
{"bond": "C10-H36", "length_angstrom": 1.091}
{"bond": "C12-H37", "length_angstrom": 1.083}
{"bond": "C13-H38", "length_angstrom": 1.081}
{"bond": "C15-H39", "length_angstrom": 1.082}
{"bond": "C16-H40", "length_angstrom": 1.081}
{"bond": "C17-H41", "length_angstrom": 1.081}
{"bond": "C18-H42", "length_angstrom": 1.083}
{"bond": "C20-H43", "length_angstrom": 1.084}
{"bond": "C21-H44", "length_angstrom": 1.087}
{"bond": "C21-H45", "length_angstrom": 1.090}
{"bond": "C23-H46", "length_angstrom": 1.087}
{"bond": "C23-H47", "length_angstrom": 1.087}

{"angle": "C1-N2-C3", "value_degrees": 114.0}
{"angle": "N2-C3-C4", "value_degrees": 114.4}
{"angle": "N2-C3-C21", "value_degrees": 112.9}
{"angle": "N2-C3-C23", "value_degrees": 111.2}
{"angle": "C4-C3-C21", "value_degrees": 109.4}
{"angle": "C4-C3-C23", "value_degrees": 110.9}
{"angle": "C21-C3-C23", "value_degrees": 96.6}
{"angle": "C3-C4-O5", "value_degrees": 108.2}
{"angle": "C4-O5-C6", "value_degrees": 113.6}
{"angle": "O5-C6-C7", "value_degrees": 114.9}
{"angle": "O5-C6-C8", "value_degrees": 120.0}
{"angle": "C7-C6-C8", "value_degrees": 59.9}
{"angle": "C6-C7-C8", "value_degrees": 60.7}
{"angle": "C7-C8-N9", "value_degrees": 118.8}

CNC1(CO[C@@H]2C[C@H]2NCc2ccc3ccccc3c2)CSC1

{"bond": "C1-N2", "length_angstrom": 1.461}
{"bond": "N2-C3", "length_angstrom": 1.447}
{"bond": "C3-C4", "length_angstrom": 1.519}
{"bond": "C4-O5", "length_angstrom": 1.422}
{"bond": "O5-C6", "length_angstrom": 1.390}
{"bond": "C6-C7", "length_angstrom": 1.488}
{"bond": "C7-C8", "length_angstrom": 1.509}
{"bond": "C8-N9", "length_angstrom": 1.435}
{"bond": "N9-C10", "length_angstrom": 1.459}
{"bond": "C10-C11", "length_angstrom": 1.509}
{"bond": "C11:C12", "length_angstrom": 1.414}
{"bond": "C12:C13", "length_angstrom": 1.372}
{"bond": "C13:C14", "length_angstrom": 1.415}
{"bond": "C14:C15", "length_angstrom": 1.418}
{"bond": "C15:C16", "length_angstrom": 1.371}
{"bond": "C16:C17", "length_angstrom": 1.414}
{"bond": "C17:C18", "length_angstrom": 1.370}
{"bond": "C18:C19", "length_angstrom": 1.418}
{"bond": "C19:C20", "length_angstrom": 1.414}
{"bond": "C3-C21", "length_angstrom": 1.540}
{"bond": "C21-S22", "length_angstrom": 1.832}
{"bond": "S22-C23", "length_angstrom": 1.832}
{"bond": "C23-C3", "length_angstrom": 1.555}
{"bond": "C8-C6", "length_angstrom": 1.502}
{"bond": "C20:C11", "length_angstrom": 1.374}
{"bond": "C19:C14", "length_angstrom": 1.420}
{"bond": "C1-H24", "length_angstrom": 1.096}
{"bond": "C1-H25", "length_angstrom": 1.085}
{"bond": "C1-H26", "length_angstrom": 1.088}
{"bond": "N2-H27", "length_angstrom": 1.012}
{"bond": "C4-H28", "length_angstrom": 1.095}
{"bond": "C4-H29", "length_angstrom": 1.094}
{"bond": "C6-H30", "length_angstrom": 1.085}
{"bond": "C7-H31", "length_angstrom": 1.079}
{"bond": "C7-H32", "length_angstrom": 1.080}
{"bond": "C8-H33", "length_angstrom": 1.089}
{"bond": "N9-H34", "length_angstrom": 1.012}
{"bond": "C10-H35", "length_angstrom": 1.092}
{"bond": "C10-H36", "length_angstrom": 1.099}
{"bond": "C12-H37", "length_angstrom": 1.082}
{"bond": "C13-H38", "length_angstrom": 1.083}
{"bond": "C15-H39", "length_angstrom": 1.083}
{"bond": "C16-H40", "length_angstrom": 1.081}
{"bond": "C17-H41", "length_angstrom": 1.081}
{"bond": "C18-H42", "length_angstrom": 1.082}
{"bond": "C20-H43", "length_angstrom": 1.083}
{"bond": "C21-H44", "length_angstrom": 1.089}
{"bond": "C21-H45", "length_angstrom": 1.089}
{"bond": "C23-H46", "length_angstrom": 1.086}
{"bond": "C23-H47", "length_angstrom": 1.089}

{"angle": "C1-N2-C3", "value_degrees": 115.5}
{"angle": "N2-C3-C4", "value_degrees": 112.3}
{"angle": "N2-C3-C21", "value_degrees": 111.4}
{"angle": "N2-C3-C23", "value_degrees": 118.0}
{"angle": "C4-C3-C21", "value_degrees": 107.7}
{"angle": "C4-C3-C23", "value_degrees": 110.3}
{"angle": "C21-C3-C23", "value_degrees": 95.6}
{"angle": "C3-C4-O5", "value_degrees": 111.0}
{"angle": "C4-O5-C6", "value_degrees": 110.9}
{"angle": "O5-C6-C7", "value_degrees": 116.4}
{"angle": "O5-C6-C8", "value_degrees": 118.7}
{"angle": "C7-C6-C8", "value_degrees": 60.6}
{"angle": "C6-C7-C8", "value_degrees": 60.2}
{"angle": "C7-C8-N9", "value_degrees": 117.7}

CN[C@@]1(CO[C@@H]2CCCCOCC2)CNCOC1

{"bond": "C1-N2", "length_angstrom": 1.455}
{"bond": "N2-C3", "length_angstrom": 1.461}
{"bond": "C3-C4", "length_angstrom": 1.525}
{"bond": "C4-O5", "length_angstrom": 1.410}
{"bond": "O5-C6", "length_angstrom": 1.428}
{"bond": "C6-C7", "length_angstrom": 1.532}
{"bond": "C7-C8", "length_angstrom": 1.529}
{"bond": "C8-C9", "length_angstrom": 1.530}
{"bond": "C9-C10", "length_angstrom": 1.531}
{"bond": "C10-O11", "length_angstrom": 1.419}
{"bond": "O11-C12", "length_angstrom": 1.411}
{"bond": "C12-C13", "length_angstrom": 1.519}
{"bond": "C3-C14", "length_angstrom": 1.534}
{"bond": "C14-N15", "length_angstrom": 1.457}
{"bond": "N15-C16", "length_angstrom": 1.436}
{"bond": "C16-O17", "length_angstrom": 1.420}
{"bond": "O17-C18", "length_angstrom": 1.410}
{"bond": "C18-C3", "length_angstrom": 1.534}
{"bond": "C13-C6", "length_angstrom": 1.525}
{"bond": "C1-H19", "length_angstrom": 1.088}
{"bond": "C1-H20", "length_angstrom": 1.096}
{"bond": "C1-H21", "length_angstrom": 1.090}
{"bond": "N2-H22", "length_angstrom": 1.011}
{"bond": "C4-H23", "length_angstrom": 1.098}
{"bond": "C4-H24", "length_angstrom": 1.097}
{"bond": "C6-H25", "length_angstrom": 1.096}
{"bond": "C7-H26", "length_angstrom": 1.093}
{"bond": "C7-H27", "length_angstrom": 1.091}
{"bond": "C8-H28", "length_angstrom": 1.092}
{"bond": "C8-H29", "length_angstrom": 1.095}
{"bond": "C9-H30", "length_angstrom": 1.092}
{"bond": "C9-H31", "length_angstrom": 1.092}
{"bond": "C10-H32", "length_angstrom": 1.088}
{"bond": "C10-H33", "length_angstrom": 1.095}
{"bond": "C12-H34", "length_angstrom": 1.089}
{"bond": "C12-H35", "length_angstrom": 1.093}
{"bond": "C13-H36", "length_angstrom": 1.094}
{"bond": "C13-H37", "length_angstrom": 1.090}
{"bond": "C14-H38", "length_angstrom": 1.090}
{"bond": "C14-H39", "length_angstrom": 1.094}
{"bond": "N15-H40", "length_angstrom": 1.014}
{"bond": "C16-H41", "length_angstrom": 1.097}
{"bond": "C16-H42", "length_angstrom": 1.086}
{"bond": "C18-H43", "length_angstrom": 1.088}
{"bond": "C18-H44", "length_angstrom": 1.099}

{"angle": "C1-N2-C3", "value_degrees": 116.0}
{"angle": "N2-C3-C4", "value_degrees": 114.0}
{"angle": "N2-C3-C14", "value_degrees": 108.9}
{"angle": "N2-C3-C18", "value_degrees": 108.4}
{"angle": "C4-C3-C14", "value_degrees": 109.7}
{"angle": "C4-C3-C18", "value_degrees": 108.6}
{"angle": "C14-C3-C18", "value_degrees": 107.1}
{"angle": "C3-C4-O5", "value_degrees": 108.4}
{"angle": "C4-O5-C6", "value_degrees": 113.9}
{"angle": "O5-C6-C7", "value_degrees": 111.1}
{"angle": "O5-C6-C13", "value_degrees": 104.4}
{"angle": "C7-C6-C13", "value_degrees": 114.3}
{"angle": "C6-C7-C8", "value_degrees": 114.9}
{"angle": "C7-C8-C9", "value_degrees": 118.4}